Effects of one substituent (computed, isolated molecules, 298.15 K, from a machine-learned potential, ±0.5 kcal/mol)

Bond dissociation enthalpy:

substituent	molecule	product	bond dissociation enthalpy (kcal/mol)
methylsulfonyl	C#CCC(C)CS(C)(=O)=O	C#CC[C](C)CS(C)(=O)=O + [H]	95.6
methylthio	C#CCC(C)CSC	C#CC[C](C)CSC + [H]	96.7
carbamoyl	C#CCC(C)CC(N)=O	C#CC[C](C)CC(N)=O + [H]	97.4
nitro	C#CCC(C)C[N+](=O)[O-]	C#CC[C](C)C[N+](=O)[O-] + [H]	97.6
phenyl	C#CCC(C)Cc1ccccc1	C#CC[C](C)Cc1ccccc1 + [H]	98.2
amino	C#CCC(C)CN	C#CC[C](C)CN + [H]	98.2
acetoxy	C#CCC(C)COC(C)=O	C#CC[C](C)COC(C)=O + [H]	99.0
cyano	C#CCC(C)CC#N	C#CC[C](C)CC#N + [H]	99.4

Proton affinity:

substituent	molecule	product	proton affinity (kcal/mol)
cyano	COCC(=O)NCC#N	COCC(=[OH+])NCC#N	203.6
methylsulfonyl	COCC(=O)NCS(C)(=O)=O	COCC(=[OH+])NCS(C)(=O)=O	212.0
methylthio	COCC(=O)NCSC	COCC(=[OH+])NCSC	213.4
formyl	COCC(=O)NCC=O	COCC(=[OH+])NCC=O	213.9
methyl	CCNC(=O)COC	CCNC(=[OH+])COC	216.6
isopropyl	COCC(=O)NCC(C)C	COCC(=[OH+])NCC(C)C	217.7
methoxycarbonyl	COCC(=O)NCC(=O)OC	COCC(=[OH+])NCC(=O)OC	219.2
carbamoyl	COCC(=O)NCC(N)=O	COCC(=[OH+])NCC(N)=O	221.5

substituent	molecule	product	proton affinity (kcal/mol)
cyano	CON1CCC(C#N)CC1	CO[NH+]1CCC(C#N)CC1	214.9
methylthio	CON1CCC(SC)CC1	CO[NH+]1CCC(SC)CC1	221.2
methyl	CON1CCC(C)CC1	CO[NH+]1CCC(C)CC1	222.7
vinyl	C=CC1CCN(OC)CC1	C=CC1CC[NH+](OC)CC1	223.9
ethyl	CCC1CCN(OC)CC1	CCC1CC[NH+](OC)CC1	224.1
benzyl	CON1CCC(Cc2ccccc2)CC1	CO[NH+]1CCC(Cc2ccccc2)CC1	225.7
tert-butyl	CON1CCC(C(C)(C)C)CC1	CO[NH+]1CCC(C(C)(C)C)CC1	226.1
aminomethyl	CON1CCC(CN)CC1	CO[NH+]1CCC(CN)CC1	228.4